Computed conformers (isolated molecules, atoms numbered as in the SMILES, hydrogens last, from a machine-learned potential, ±0.4 kJ/mol)

COc1ccc(CN(C)/C=C/Cl)cc1:

| conformer | shape | relative energy (kJ/mol) |
| --- | --- | --- |
| 1 | C1-O2-C3-C4 179°; C5-C6-C7-N8 50°; C6-C7-N8-C9 65°; C7-N8-C10-C11 -145° | 0.0 |
| 2 | C1-O2-C3-C4 -1°; C5-C6-C7-N8 -109°; C6-C7-N8-C9 59°; C7-N8-C10-C11 146° | 0.1 |
| 3 | C1-O2-C3-C4 179°; C5-C6-C7-N8 61°; C6-C7-N8-C9 58°; C7-N8-C10-C11 148° | 0.4 |
| 4 | C1-O2-C3-C4 180°; C5-C6-C7-N8 -119°; C6-C7-N8-C9 58°; C7-N8-C10-C11 147° | 0.5 |

COc1ccc(CN(C)/C=C/[S@@](C)=O)cc1:

| conformer | shape | relative energy (kJ/mol) |
| --- | --- | --- |
| 1 | C1-O2-C3-C4 -1°; C5-C6-C7-N8 69°; C6-C7-N8-C9 62°; C7-N8-C10-C11 153°; C10-C11-S12-C13 -110° | 0.0 |
| 2 | C1-O2-C3-C4 180°; C5-C6-C7-N8 50°; C6-C7-N8-C9 60°; C7-N8-C10-C11 160°; C10-C11-S12-C13 135° | 2.6 |
| 3 | C1-O2-C3-C4 179°; C5-C6-C7-N8 147°; C6-C7-N8-C9 147°; C7-N8-C10-C11 9°; C10-C11-S12-C13 -114° | 4.5 |
| 4 | C1-O2-C3-C4 -179°; C5-C6-C7-N8 -30°; C6-C7-N8-C9 145°; C7-N8-C10-C11 10°; C10-C11-S12-C13 -112° | 4.7 |

COc1ccc(CN(C)/C=C\[S@@](C)=O)cc1:

| conformer | shape | relative energy (kJ/mol) |
| --- | --- | --- |
| 1 | C1-O2-C3-C4 180°; C5-C6-C7-N8 -157°; C6-C7-N8-C9 67°; C7-N8-C10-C11 155°; C10-C11-S12-C13 -177° | 0.0 |
| 2 | C1-O2-C3-C4 2°; C5-C6-C7-N8 -144°; C6-C7-N8-C9 64°; C7-N8-C10-C11 176°; C10-C11-S12-C13 160° | 3.7 |
| 3 | C1-O2-C3-C4 -179°; C5-C6-C7-N8 45°; C6-C7-N8-C9 62°; C7-N8-C10-C11 160°; C10-C11-S12-C13 146° | 3.8 |
| 4 | C1-O2-C3-C4 -178°; C5-C6-C7-N8 158°; C6-C7-N8-C9 133°; C7-N8-C10-C11 4°; C10-C11-S12-C13 121° | 3.9 |

COc1ccc(CN(C)/C=C/[Si](C)(C)C)cc1:

| conformer | shape | relative energy (kJ/mol) |
| --- | --- | --- |
| 1 | C1-O2-C3-C4 -179°; C5-C6-C7-N8 71°; C6-C7-N8-C9 62°; C7-N8-C10-C11 151°; C10-C11-Si12-C13 126° | 0.0 |
| 2 | C1-O2-C3-C4 0°; C5-C6-C7-N8 138°; C6-C7-N8-C9 -66°; C7-N8-C10-C11 153°; C10-C11-Si12-C13 5° | 0.4 |
| 3 | C1-O2-C3-C4 0°; C5-C6-C7-N8 -132°; C6-C7-N8-C9 65°; C7-N8-C10-C11 -155°; C10-C11-Si12-C13 -6° | 0.4 |
| 4 | C1-O2-C3-C4 -180°; C5-C6-C7-N8 138°; C6-C7-N8-C9 -67°; C7-N8-C10-C11 153°; C10-C11-Si12-C13 124° | 0.8 |
| 5 | C1-O2-C3-C4 -1°; C5-C6-C7-N8 39°; C6-C7-N8-C9 64°; C7-N8-C10-C11 -179°; C10-C11-Si12-C13 1° | 3.0 |